**Bond strengths of C(=Cc1nnn[nH]1)c1ccccc1 (calculated, gas phase, 298.15 K, from a machine-learned potential, ±2 kJ/mol)**

bond,radicals formed,bond dissociation enthalpy (kJ/mol)
C-C,[CH]=Cc1ccccc1 + [c]1nnn[nH]1,534.1
C-C,[CH]=Cc1nnn[nH]1 + [c]1ccccc1 (phenyl radical),491.8
C-H,[C](=Cc1nnn[nH]1)c1ccccc1 + [H] (hydrogen atom),435.0
C-H,[C](=Cc1ccccc1)c1nnn[nH]1 + [H] (hydrogen atom),457.0
N-H,C(=Cc1ccccc1)C1=NN=N[N]1 + [H] (hydrogen atom),405.5
C-H,[c]1ccccc1C=Cc1nnn[nH]1 + [H] (hydrogen atom),471.3
C-H,[c]1cccc(C=Cc2nnn[nH]2)c1 + [H] (hydrogen atom),472.0
C-H,[c]1ccc(C=Cc2nnn[nH]2)cc1 + [H] (hydrogen atom),473.3